Bond lengths and angles of COc1ccc(C/C=C\c2ccco2)cc1 (computed, isolated molecules, atoms numbered as in the SMILES, hydrogens last):

bond: length (Å)
C1-O2: 1.413
O2-C3: 1.362
C3:C4: 1.394
C4:C5: 1.386
C5:C6: 1.395
C6-C7: 1.512
C7-C8: 1.501
C8=C9: 1.342
C9-C10: 1.446
C10:C11: 1.365
C11:C12: 1.428
C12:C13: 1.355
C13:O14: 1.360
C6:C15: 1.391
C15:C16: 1.393
C16:C3: 1.393
O14:C10: 1.367

angle: value (degrees)
C1-O2-C3: 116.8
O2-C3-C4: 115.9
O2-C3-C16: 124.4
C4-C3-C16: 119.7
C3-C4-C5: 120.0
C4-C5-C6: 121.3
C5-C6-C7: 121.5
C5-C6-C15: 118.0
C7-C6-C15: 120.5
C6-C7-C8: 111.5
C7-C8-C9: 128.3
C8-C9-C10: 129.8
C9-C10-C11: 129.8
C9-C10-O14: 120.7